Computed conformers (isolated molecules, atoms numbered as in the SMILES, hydrogens last, ±0.1 kcal/mol)

**CC(C)[C@@H]1C[C@@H]2CC[C@H](NC(=O)c3cnnc(N)c3)[C@@H]2N1**

| conformer | shape | ΔE (kcal/mol) |
| --- | --- | --- |
| 1 | C1-C2-C4-C5 175°; C8-C9-N10-C11 74°; C9-N10-C11-O12 -7°; N10-C11-C13-C14 13°; N16-C17-N18-H40 17°; hydrogen bond N10-H···N21 2.07 Å | 0.00 |
| 2 | C1-C2-C4-C5 175°; C8-C9-N10-C11 102°; C9-N10-C11-O12 0°; N10-C11-C13-C14 -157°; N16-C17-N18-H40 150° | 1.37 |
| 3 | C1-C2-C4-C5 -69°; C8-C9-N10-C11 94°; C9-N10-C11-O12 1°; N10-C11-C13-C14 -155°; N16-C17-N18-H40 150° | 2.25 |
| 4 | C1-C2-C4-C5 64°; C8-C9-N10-C11 73°; C9-N10-C11-O12 -8°; N10-C11-C13-C14 160°; N16-C17-N18-H40 -149°; hydrogen bond N10-H···N21 2.11 Å | 2.48 |

**CC(C)[C@@H]1C[C@@H]2CC[C@H](NC(=O)c3cnnc(N)c3)[C@H]2N1**

| conformer | shape | ΔE (kcal/mol) |
| --- | --- | --- |
| 1 | C1-C2-C4-C5 68°; C8-C9-N10-C11 71°; C9-N10-C11-O12 -6°; N10-C11-C13-C14 14°; N16-C17-N18-H40 -154° | 0.00 |
| 2 | C1-C2-C4-C5 -57°; C8-C9-N10-C11 160°; C9-N10-C11-O12 -1°; N10-C11-C13-C14 -18°; N16-C17-N18-H40 -17° | 0.01 |
| 3 | C1-C2-C4-C5 65°; C8-C9-N10-C11 162°; C9-N10-C11-O12 -6°; N10-C11-C13-C14 23°; N16-C17-N18-H40 16° | 0.31 |
| 4 | C1-C2-C4-C5 -56°; C8-C9-N10-C11 74°; C9-N10-C11-O12 -4°; N10-C11-C13-C14 18°; N16-C17-N18-H40 -17° | 0.42 |
| 5 | C1-C2-C4-C5 -57°; C8-C9-N10-C11 69°; C9-N10-C11-O12 -6°; N10-C11-C13-C14 -160°; N16-C17-N18-H40 151° | 0.87 |